# Calculated reaction enthalpies from bond strengths (gas phase, 298.15 K, bond dissociation enthalpies in kcal/mol, ±0.6 kcal/mol)

C#CCC(O)CC(=O)COC(C)=O + ammonia, N → CC(=O)OCC(=O)CN + (2-hydroxyethyl)acetylene, C#CCCO: ΔH 15.0 kcal/mol
  broken: C-C in C#CCC(O)CC(=O)COC(C)=O 84.3, N-H in ammonia, N 107.2
  formed: C-N in CC(=O)OCC(=O)CN 80.7, C-H in (2-hydroxyethyl)acetylene, C#CCCO 95.8

C#CCC(O)CC(=O)Cc1cccs1 + hydrogen bromide, Br → BrCc1cccs1 + C#CCC(O)CC=O: ΔH 10.9 kcal/mol
  broken: C-C in C#CCC(O)CC(=O)Cc1cccs1 69.2, Br-H in hydrogen bromide, Br 87.2
  formed: C-Br in BrCc1cccs1 55.2, C-H in C#CCC(O)CC=O 90.3